# Computed proton affinities of COC(CCN)(OC)C1CO1 (gas phase, 298.15 K, ±0.5 kcal/mol)

| ion formed | atom | proton affinity (kcal/mol) |
| --- | --- | --- |
| COC(CC[NH3+])(OC)C1CO1 | N | 233.4 |